Calculated enthalpies of homolysis (gas phase, 298.15 K, ±2 kJ/mol)

C#CCCC(=O)NCN:

| bond | radicals formed | enthalpy of homolysis (kJ/mol) |
| --- | --- | --- |
| C-C | [C]#C + [CH2]CC(=O)NCN | 522 |
| C-C | C#C[CH2] + [CH2]C(=O)NCN | 314 |
| C-C | C#CC[CH2] + NCN[C]=O | 370 |
| C-N | C#CCC[C]=O + [NH]CN | 405 |
| C-N | C#CCCC([NH])=O + [CH2]N | 386 |
| C-N | C#CCCC(=O)N[CH2] + amino radical ([NH2]) | 347 |
| C-H | [C]#CCCC(=O)NCN + hydrogen atom ([H]) | 558 |
| C-H | C#C[CH]CC(=O)NCN + hydrogen atom ([H]) | 371 |
| C-H | C#CC[CH]C(=O)NCN + hydrogen atom ([H]) | 402 |
| N-H | C#CCCC(=O)[N]CN + hydrogen atom ([H]) | 451 |
| C-H | C#CCCC(=O)N[CH]N + hydrogen atom ([H]) | 391 |
| N-H | C#CCCC(=O)NC[NH] + hydrogen atom ([H]) | 425 |

C#CCCC(=O)NCc1ccc(C(F)(F)F)cc1:

| bond | radicals formed | enthalpy of homolysis (kJ/mol) |
| --- | --- | --- |
| C-C | [C]#C + [CH2]CC(=O)NCc1ccc(C(F)(F)F)cc1 | 527 |
| C-C | C#C[CH2] + [CH2]C(=O)NCc1ccc(C(F)(F)F)cc1 | 320 |
| C-C | C#CC[CH2] + O=[C]NCc1ccc(C(F)(F)F)cc1 | 378 |
| C-N | C#CCC[C]=O + [NH]Cc1ccc(C(F)(F)F)cc1 | 410 |
| C-N | C#CCCC([NH])=O + [CH2]c1ccc(C(F)(F)F)cc1 | 355 |
| C-C | C#CCCC(=O)N[CH2] + FC(F)(F)c1cc[c]cc1 | 410 |
| C-C | C#CCCC(=O)NCc1cc[c]cc1 + F[C](F)F | 464 |
| C-F | C#CCCC(=O)NCc1ccc([C](F)F)cc1 + fluorine atom ([F]) | 500 |
| C-H | [C]#CCCC(=O)NCc1ccc(C(F)(F)F)cc1 + hydrogen atom ([H]) | 559 |
| C-H | C#C[CH]CC(=O)NCc1ccc(C(F)(F)F)cc1 + hydrogen atom ([H]) | 376 |
| C-H | C#CC[CH]C(=O)NCc1ccc(C(F)(F)F)cc1 + hydrogen atom ([H]) | 403 |
| N-H | C#CCCC(=O)[N]Cc1ccc(C(F)(F)F)cc1 + hydrogen atom ([H]) | 453 |
| C-H | C#CCCC(=O)N[CH]c1ccc(C(F)(F)F)cc1 + hydrogen atom ([H]) | 349 |
| C-H | C#CCCC(=O)NCc1[c]cc(C(F)(F)F)cc1 + hydrogen atom ([H]) | 472 |
| C-H | C#CCCC(=O)NCc1c[c]c(C(F)(F)F)cc1 + hydrogen atom ([H]) | 477 |

C#CCCNC(=O)CCC(C)=O:

| bond | radicals formed | enthalpy of homolysis (kJ/mol) |
| --- | --- | --- |
| C-C | [C]#C + [CH2]CNC(=O)CCC(C)=O | 535 |
| C-C | C#C[CH2] + [CH2]NC(=O)CCC(C)=O | 309 |
| C-N | C#CC[CH2] + CC(=O)CCC([NH])=O | 414 |
| C-N | C#CCC[NH] + CC(=O)CC[C]=O | 417 |
| C-C | C#CCCN[C]=O + [CH2]CC(C)=O | 382 |
| C-C | C#CCCNC([CH2])=O + [CH2]C(C)=O | 350 |
| C-C | C#CCCNC(=O)C[CH2] + acetyl radical (C[C]=O) | 364 |
| C-C | C#CCCNC(=O)CC[C]=O + methyl radical ([CH3]) | 363 |
| C-H | [C]#CCCNC(=O)CCC(C)=O + hydrogen atom ([H]) | 554 |
| C-H | C#C[CH]CNC(=O)CCC(C)=O + hydrogen atom ([H]) | 380 |
| C-H | C#CC[CH]NC(=O)CCC(C)=O + hydrogen atom ([H]) | 398 |
| N-H | C#CCC[N]C(=O)CCC(C)=O + hydrogen atom ([H]) | 455 |
| C-H | C#CCCNC(=O)[CH]CC(C)=O + hydrogen atom ([H]) | 408 |
| C-H | C#CCCNC(=O)C[CH]C(C)=O + hydrogen atom ([H]) | 388 |
| C-H | C#CCCNC(=O)CCC([CH2])=O + hydrogen atom ([H]) | 408 |

C#CCCNC(=O)CCc1ccccc1:

| bond | radicals formed | enthalpy of homolysis (kJ/mol) |
| --- | --- | --- |
| C-C | [C]#C + [CH2]CNC(=O)CCc1ccccc1 | 531 |
| C-C | C#C[CH2] + [CH2]NC(=O)CCc1ccccc1 | 311 |
| C-N | C#CC[CH2] + [NH]C(=O)CCc1ccccc1 | 416 |
| C-N | C#CCC[NH] + O=[C]CCc1ccccc1 | 415 |
| C-C | C#CCCN[C]=O + [CH2]Cc1ccccc1 | 380 |
| C-C | C#CCCNC([CH2])=O + benzyl radical ([CH2]c1ccccc1) | 319 |
| C-C | C#CCCNC(=O)C[CH2] + phenyl radical ([c]1ccccc1) | 440 |
| C-H | [C]#CCCNC(=O)CCc1ccccc1 + hydrogen atom ([H]) | 554 |
| C-H | C#C[CH]CNC(=O)CCc1ccccc1 + hydrogen atom ([H]) | 381 |
| C-H | C#CC[CH]NC(=O)CCc1ccccc1 + hydrogen atom ([H]) | 396 |
| N-H | C#CCC[N]C(=O)CCc1ccccc1 + hydrogen atom ([H]) | 457 |
| C-H | C#CCCNC(=O)[CH]Cc1ccccc1 + hydrogen atom ([H]) | 404 |
| C-H | C#CCCNC(=O)C[CH]c1ccccc1 + hydrogen atom ([H]) | 373 |
| C-H | C#CCCNC(=O)CCc1[c]cccc1 + hydrogen atom ([H]) | 474 |
| C-H | C#CCCNC(=O)CCc1c[c]ccc1 + hydrogen atom ([H]) | 471 |
| C-H | C#CCCNC(=O)CCc1cc[c]cc1 + hydrogen atom ([H]) | 472 |

C#CCNC(=O)CBr:

| bond | radicals formed | enthalpy of homolysis (kJ/mol) |
| --- | --- | --- |
| C-C | [C]#C + [CH2]NC(=O)CBr | 486 |
| C-N | C#C[CH2] + [NH]C(=O)CBr | 354 |
| C-N | C#CC[NH] + O=[C]CBr | 408 |
| C-C | C#CCN[C]=O + [CH2]Br | 363 |
| C-Br | C#CCNC([CH2])=O + bromine atom ([Br]) | 277 |
| C-H | [C]#CCNC(=O)CBr + hydrogen atom ([H]) | 560 |
| C-H | C#C[CH]NC(=O)CBr + hydrogen atom ([H]) | 345 |
| N-H | C#CC[N]C(=O)CBr + hydrogen atom ([H]) | 461 |
| C-H | C#CCNC(=O)[CH]Br + hydrogen atom ([H]) | 395 |

C#CCNC(=O)CC#N:

| bond | radicals formed | enthalpy of homolysis (kJ/mol) |
| --- | --- | --- |
| C-C | [C]#C + [CH2]NC(=O)CC#N | 485 |
| C-N | C#C[CH2] + N#CCC([NH])=O | 358 |
| C-N | C#CC[NH] + N#CC[C]=O | 419 |
| C-C | C#CCN[C]=O + [CH2]C#N | 335 |
| C-C | C#CCNC([CH2])=O + [C]#N | 485 |
| C-H | [C]#CCNC(=O)CC#N + hydrogen atom ([H]) | 560 |
| C-H | C#C[CH]NC(=O)CC#N + hydrogen atom ([H]) | 346 |
| N-H | C#CC[N]C(=O)CC#N + hydrogen atom ([H]) | 465 |
| C-H | C#CCNC(=O)[CH]C#N + hydrogen atom ([H]) | 383 |

C#CCNC(=O)CC(=O)O:

| bond | radicals formed | enthalpy of homolysis (kJ/mol) |
| --- | --- | --- |
| C-C | [C]#C + [CH2]NC(=O)CC(=O)O | 489 |
| C-N | C#C[CH2] + [NH]C(=O)CC(=O)O | 355 |
| C-N | C#CC[NH] + O=[C]CC(=O)O | 417 |
| C-C | C#CCN[C]=O + [CH2]C(=O)O | 353 |
| C-C | C#CCNC([CH2])=O + O=[C]O | 374 |
| C-O | C#CCNC(=O)C[C]=O + hydroxyl radical ([OH]) | 461 |
| C-H | [C]#CCNC(=O)CC(=O)O + hydrogen atom ([H]) | 559 |
| C-H | C#C[CH]NC(=O)CC(=O)O + hydrogen atom ([H]) | 344 |
| N-H | C#CC[N]C(=O)CC(=O)O + hydrogen atom ([H]) | 467 |
| C-H | C#CCNC(=O)[CH]C(=O)O + hydrogen atom ([H]) | 389 |
| O-H | C#CCNC(=O)CC([O])=O + hydrogen atom ([H]) | 467 |

C#CCNC(=O)CC(C)=O:

| bond | radicals formed | enthalpy of homolysis (kJ/mol) |
| --- | --- | --- |
| C-C | [C]#C + [CH2]NC(=O)CC(C)=O | 484 |
| C-N | C#C[CH2] + CC(=O)CC([NH])=O | 354 |
| C-N | C#CC[NH] + CC(=O)C[C]=O | 414 |
| C-C | C#CCN[C]=O + [CH2]C(C)=O | 348 |
| C-C | C#CCNC([CH2])=O + acetyl radical (C[C]=O) | 338 |
| C-C | C#CCNC(=O)C[C]=O + methyl radical ([CH3]) | 360 |
| C-H | [C]#CCNC(=O)CC(C)=O + hydrogen atom ([H]) | 559 |
| C-H | C#C[CH]NC(=O)CC(C)=O + hydrogen atom ([H]) | 343 |
| N-H | C#CC[N]C(=O)CC(C)=O + hydrogen atom ([H]) | 457 |
| C-H | C#CCNC(=O)[CH]C(C)=O + hydrogen atom ([H]) | 381 |
| C-H | C#CCNC(=O)CC([CH2])=O + hydrogen atom ([H]) | 403 |